Molecules relaxed and distorted, computed positions (Å). Atoms in the order of the SMILES, hydrogens last

O=[N+]([O-])c1cccc(/C=C/[C@@H]2CO2)c1:

2.129 eV higher:
atom,x (Å),y (Å),z (Å)
O1,3.719,2.245,1.001
N2,3.861,1.055,1.131
O3,4.831,0.539,1.637
C4,2.777,0.069,0.771
C5,2.800,-1.177,1.045
C6,1.754,-1.919,0.722
C7,0.565,-1.357,0.136
C8,0.488,-0.076,-0.035
C9,-0.673,0.548,-0.578
C10,-1.875,0.041,-0.659
C11,-3.116,0.723,-1.148
C12,-4.413,0.373,-0.731
O13,-3.985,-0.080,-2.064
C14,1.590,0.800,0.251
H15,3.810,-1.616,1.458
H16,1.767,-2.937,0.864
H17,-0.230,-2.086,-0.137
H18,-0.590,1.578,-0.901
H19,-2.139,-1.040,-0.318
H20,-2.913,1.688,-1.618
H21,-4.501,-0.331,-0.021
H22,-5.194,1.206,-0.818
H23,1.530,1.798,0.129

Relaxed:
atom,x (Å),y (Å),z (Å)
O1,3.747,2.249,0.939
N2,3.865,1.053,1.159
O3,4.853,0.528,1.649
C4,2.734,0.182,0.810
C5,2.848,-1.180,1.031
C6,1.765,-1.984,0.695
C7,0.610,-1.429,0.164
C8,0.503,-0.048,-0.046
C9,-0.705,0.581,-0.591
C10,-1.912,0.014,-0.683
C11,-3.082,0.723,-1.221
C12,-4.435,0.396,-0.762
O13,-3.971,-0.065,-2.029
C14,1.594,0.760,0.275
H15,3.758,-1.584,1.445
H16,1.827,-3.052,0.844
H17,-0.212,-2.076,-0.105
H18,-0.589,1.609,-0.920
H19,-2.088,-1.004,-0.354
H20,-2.903,1.720,-1.606
H21,-4.564,-0.376,-0.014
H22,-5.204,1.157,-0.804
H23,1.563,1.828,0.123

FC(F)(F)c1ccc([C@@H]2C[C@H]2/C=C/CCl)cc1:

6.101 eV higher:
atom,x (Å),y (Å),z (Å)
F1,3.130,-4.776,0.291
C2,3.206,-3.766,-0.421
F3,4.498,-3.276,-0.765
F4,2.901,-4.550,-1.861
C5,2.160,-2.870,-0.188
C6,1.414,-2.004,-1.201
C7,0.576,-1.004,-0.916
C8,0.486,-0.609,0.442
C9,-0.206,0.714,0.816
C10,-1.453,0.575,1.666
C11,-1.685,0.592,0.357
C12,-2.498,1.815,-0.187
C13,-1.866,2.987,-0.655
C14,-2.679,4.072,-1.206
Cl15,-2.092,5.420,-0.252
C16,1.232,-1.138,1.345
C17,1.926,-2.210,1.102
H18,1.753,-2.356,-2.282
H19,0.108,-0.393,-1.688
H20,0.157,1.635,0.685
H21,-1.390,-0.398,2.267
H22,-1.557,1.390,2.481
H23,-2.153,-0.211,-0.115
H24,-3.495,1.800,-0.005
H25,-0.785,2.961,-0.849
H26,-2.348,4.399,-2.141
H27,-3.662,3.973,-0.972
H28,1.189,-0.955,2.460
H29,2.509,-2.764,1.866

Relaxed:
atom,x (Å),y (Å),z (Å)
F1,3.180,-4.706,0.398
C2,3.161,-3.772,-0.560
F3,4.425,-3.343,-0.702
F4,2.829,-4.379,-1.704
C5,2.230,-2.646,-0.227
C6,1.531,-1.996,-1.237
C7,0.701,-0.929,-0.920
C8,0.564,-0.497,0.399
C9,-0.311,0.664,0.725
C10,-1.382,0.543,1.773
C11,-1.752,0.650,0.310
C12,-2.433,1.866,-0.187
C13,-1.824,2.941,-0.690
C14,-2.562,4.145,-1.148
Cl15,-2.119,5.573,-0.149
C16,1.274,-1.159,1.400
C17,2.105,-2.228,1.094
H18,1.626,-2.329,-2.260
H19,0.147,-0.427,-1.701
H20,0.183,1.627,0.683
H21,-1.512,-0.418,2.250
H22,-1.572,1.405,2.395
H23,-2.096,-0.279,-0.129
H24,-3.517,1.868,-0.114
H25,-0.745,2.972,-0.778
H26,-2.310,4.417,-2.170
H27,-3.636,4.019,-1.058
H28,1.166,-0.837,2.428
H29,2.646,-2.741,1.876

Nc1ccc(CO/C=C\S)cc1:

Relaxed:
atom,x (Å),y (Å),z (Å)
N1,-3.782,-0.192,-1.311
C2,-2.603,-0.200,-0.568
C3,-1.701,-1.263,-0.681
C4,-0.501,-1.244,0.009
C5,-0.160,-0.166,0.827
C6,1.148,-0.154,1.561
O7,2.276,-0.275,0.690
C8,2.438,0.771,-0.166
C9,3.503,0.854,-0.965
S10,4.809,-0.309,-1.041
C11,-1.058,0.891,0.932
C12,-2.268,0.879,0.249
H13,-4.122,-1.104,-1.567
H14,-4.515,0.380,-0.927
H15,-1.946,-2.103,-1.319
H16,0.189,-2.071,-0.096
H17,1.241,0.761,2.154
H18,1.235,-1.007,2.231
H19,1.657,1.518,-0.182
H20,3.595,1.692,-1.637
H21,4.326,-1.114,-0.088
H22,-0.811,1.741,1.557
H23,-2.949,1.716,0.338

1.038 eV higher:
atom,x (Å),y (Å),z (Å)
N1,-3.636,-0.307,-1.387
C2,-2.603,-0.200,-0.568
C3,-1.701,-1.263,-0.681
C4,-0.501,-1.244,0.009
C5,-0.160,-0.166,0.827
C6,1.148,-0.154,1.561
O7,2.276,-0.275,0.690
C8,2.438,0.771,-0.166
C9,3.503,0.854,-0.965
S10,4.809,-0.309,-1.041
C11,-1.058,0.891,0.932
C12,-2.268,0.879,0.249
H13,-4.122,-1.104,-1.567
H14,-4.515,0.380,-0.927
H15,-1.946,-2.103,-1.319
H16,0.189,-2.071,-0.096
H17,1.241,0.761,2.154
H18,1.235,-1.007,2.231
H19,1.657,1.518,-0.182
H20,3.595,1.692,-1.637
H21,4.326,-1.114,-0.088
H22,-0.811,1.741,1.557
H23,-2.949,1.716,0.338

O=[N+]([O-])c1ccc(/C=C\OP(=O)(O)O)cc1:

0.377 eV higher:
atom,x (Å),y (Å),z (Å)
O1,4.778,-2.309,-0.760
N2,4.268,-1.231,-0.769
O3,4.796,-0.165,-1.097
C4,2.828,-1.139,-0.445
C5,2.150,-2.309,-0.139
C6,0.793,-2.221,0.158
C7,0.081,-1.078,0.207
C8,-1.331,-1.096,0.558
C9,-2.166,-0.085,0.669
O10,-1.822,1.261,0.552
P11,-2.945,2.315,0.313
O12,-4.199,2.131,1.017
O13,-2.119,3.624,0.649
O14,-3.060,2.362,-1.258
C15,0.805,0.134,-0.144
C16,2.157,0.048,-0.455
H17,2.689,-3.286,-0.124
H18,0.329,-3.190,0.450
H19,-1.714,-2.074,0.738
H20,-3.204,-0.309,0.915
H21,-2.236,3.899,1.551
H22,-3.901,2.697,-1.595
H23,0.315,1.064,-0.177
H24,2.704,0.922,-0.750

Relaxed:
atom,x (Å),y (Å),z (Å)
O1,4.790,-2.306,-0.763
N2,4.238,-1.215,-0.801
O3,4.788,-0.166,-1.102
C4,2.812,-1.164,-0.461
C5,2.157,-2.341,-0.138
C6,0.811,-2.275,0.181
C7,0.116,-1.057,0.187
C8,-1.303,-1.092,0.538
C9,-2.177,-0.093,0.674
O10,-1.819,1.230,0.518
P11,-2.942,2.330,0.305
O12,-4.182,2.114,1.032
O13,-2.151,3.649,0.630
O14,-3.046,2.371,-1.264
C15,0.817,0.112,-0.146
C16,2.164,0.061,-0.471
H17,2.696,-3.274,-0.141
H18,0.283,-3.185,0.435
H19,-1.718,-2.074,0.724
H20,-3.209,-0.253,0.951
H21,-2.247,3.910,1.550
H22,-3.899,2.699,-1.561
H23,0.310,1.062,-0.152
H24,2.713,0.952,-0.730

CC(=O)C(Cl)Cl:

Relaxed:
atom,x (Å),y (Å),z (Å)
C1,-1.160,0.617,0.085
C2,-0.066,-0.244,0.644
O3,-0.078,-0.722,1.751
C4,1.139,-0.543,-0.251
Cl5,2.056,0.950,-0.514
Cl6,0.616,-1.253,-1.783
H7,-1.768,0.020,-0.594
H8,-0.749,1.448,-0.484
H9,-1.778,0.978,0.900
H10,1.789,-1.252,0.247

0.354 eV higher:
atom,x (Å),y (Å),z (Å)
C1,-1.165,0.586,0.066
C2,-0.062,-0.215,0.621
O3,-0.055,-0.754,1.701
C4,1.164,-0.469,-0.161
Cl5,2.049,0.950,-0.522
Cl6,0.661,-1.274,-1.817
H7,-1.724,0.019,-0.601
H8,-0.720,1.406,-0.462
H9,-1.802,1.027,0.871
H10,1.814,-1.251,0.275

CC#C[C@@H](C=O)CC1CCC1:

10.127 eV higher:
atom,x (Å),y (Å),z (Å)
C1,2.503,-3.062,1.159
C2,2.062,-1.651,0.958
C3,1.672,-0.631,0.772
C4,1.211,0.702,0.327
C5,2.303,1.737,-0.135
O6,2.672,2.447,-0.801
C7,-0.016,0.929,-0.868
C8,-1.164,0.292,-0.348
C9,-2.043,0.670,0.703
C10,-3.453,0.385,-0.283
C11,-2.574,0.280,-1.363
H12,1.764,-3.703,0.622
H13,2.831,-3.090,2.179
H14,3.554,-3.142,0.740
H15,0.910,1.192,1.213
H16,3.275,1.518,0.731
H17,0.000,1.887,-0.968
H18,0.725,0.516,-1.719
H19,-0.926,-1.043,-0.215
H20,-1.911,0.345,1.679
H21,-1.888,1.796,0.795
H22,-3.873,-0.673,0.086
H23,-3.989,1.033,-0.138
H24,-2.248,1.309,-2.035
H25,-2.646,-0.353,-2.161

Relaxed:
atom,x (Å),y (Å),z (Å)
C1,2.573,-2.988,1.088
C2,2.092,-1.638,0.807
C3,1.680,-0.528,0.578
C4,1.231,0.830,0.265
C5,2.454,1.682,-0.041
O6,2.534,2.432,-0.980
C7,0.191,0.883,-0.851
C8,-1.089,0.172,-0.476
C9,-1.956,0.762,0.662
C10,-3.208,0.369,-0.155
C11,-2.311,0.306,-1.410
H12,1.844,-3.729,0.764
H13,2.744,-3.122,2.154
H14,3.508,-3.180,0.565
H15,0.798,1.260,1.178
H16,3.286,1.572,0.676
H17,-0.020,1.933,-1.070
H18,0.620,0.452,-1.758
H19,-0.888,-0.882,-0.274
H20,-1.846,0.347,1.662
H21,-1.843,1.846,0.709
H22,-3.565,-0.621,0.125
H23,-4.047,1.061,-0.163
H24,-2.293,1.266,-1.929
H25,-2.491,-0.486,-2.133

N[C@@H](CC(=O)O)C(=O)NCC(F)F:

1.555 eV higher:
atom,x (Å),y (Å),z (Å)
N1,1.781,-0.798,-0.382
C2,0.794,-0.030,-1.112
C3,-0.531,-0.910,-1.386
C4,-0.186,-2.043,-2.302
O5,0.925,-2.293,-2.733
O6,-1.233,-2.809,-2.626
C7,0.221,1.140,-0.362
O8,-0.398,1.990,-0.755
N9,0.536,1.041,0.982
C10,-0.017,1.895,1.945
C11,-1.111,1.201,2.788
F12,-0.677,0.214,3.490
F13,-2.136,0.702,1.961
H14,1.950,-1.625,-1.010
H15,2.620,-0.192,-0.378
H16,1.054,0.329,-2.101
H17,-0.829,-1.269,-0.421
H18,-1.305,-0.346,-1.774
H19,-0.912,-3.370,-3.203
H20,1.077,0.207,1.382
H21,0.738,2.329,2.719
H22,-0.510,2.787,1.515
H23,-1.604,1.903,3.475

Relaxed:
atom,x (Å),y (Å),z (Å)
N1,1.774,-0.790,-0.406
C2,0.737,-0.037,-1.105
C3,-0.472,-0.927,-1.369
C4,-0.177,-2.051,-2.321
O5,0.902,-2.323,-2.783
O6,-1.285,-2.755,-2.609
C7,0.232,1.131,-0.264
O8,-0.405,2.041,-0.763
N9,0.526,1.038,1.056
C10,-0.062,1.931,2.015
C11,-1.149,1.250,2.809
F12,-0.626,0.181,3.474
F13,-2.110,0.768,1.986
H14,1.997,-1.611,-0.953
H15,2.623,-0.241,-0.362
H16,1.068,0.390,-2.054
H17,-0.831,-1.363,-0.434
H18,-1.288,-0.333,-1.779
H19,-1.014,-3.459,-3.213
H20,0.978,0.186,1.351
H21,0.687,2.303,2.714
H22,-0.490,2.770,1.469
H23,-1.619,1.905,3.542